**Conformers of CC(=O)C/C=C/C=C\C=O (computed, isolated molecules, atoms numbered as in the SMILES, hydrogens last, ±0.004 eV)**

{"conformer": "1", "shape": "C1-C2-C4-C5 -171°; C2-C4-C5-C6 128°; C5-C6-C7-C8 180°; C7-C8-C9-O10 180°", "relative_energy_ev": 0.000}
{"conformer": "2", "shape": "C1-C2-C4-C5 163°; C2-C4-C5-C6 -130°; C5-C6-C7-C8 179°; C7-C8-C9-O10 -1°", "relative_energy_ev": 0.007}
{"conformer": "3", "shape": "C1-C2-C4-C5 -91°; C2-C4-C5-C6 116°; C5-C6-C7-C8 -179°; C7-C8-C9-O10 179°", "relative_energy_ev": 0.013}
{"conformer": "4", "shape": "C1-C2-C4-C5 75°; C2-C4-C5-C6 107°; C5-C6-C7-C8 -180°; C7-C8-C9-O10 180°", "relative_energy_ev": 0.045}
{"conformer": "5", "shape": "C1-C2-C4-C5 -86°; C2-C4-C5-C6 -21°; C5-C6-C7-C8 179°; C7-C8-C9-O10 180°", "relative_energy_ev": 0.052}